Tautomeric equilibria (computed, gas phase, 298.15 K, ±0.4 kcal/mol)

tautomer A: tautomer B | ΔH (A to B) (kcal/mol) | ΔG (A to B) (kcal/mol) | B at equilibrium (%)
- CSCNC=C(O)O: CSCNCC(=O)O | -23.0 | -22.1 | >99